## Computed reaction enthalpies from bond strengths (isolated molecules, 298.15 K, bond dissociation enthalpies in kJ/mol, from a machine-learned potential, ±2 kJ/mol)

N#CCNc1cccc([N+](=O)[O-])c1 + [H][H] -> C#N + CNc1cccc([N+](=O)[O-])c1; broken C-C in N#CCNc1cccc([N+](=O)[O-])c1 451.9, H-H in [H][H] 435.4; formed C-H in C#N 528.3, C-H in CNc1cccc([N+](=O)[O-])c1 385.3; ΔH 887.3 - 913.6 = -26.3 kJ/mol